# Computed deprotonation enthalpies of CC(C)(C[N+](=O)[O-])c1ccccc1 (isolated molecules, 298.15 K, machine-learned potential, ±0.6 kcal/mol)

ion formed	atom	deprotonation enthalpy (kcal/mol)
CC(C)([CH-][N+](=O)[O-])c1ccccc1	C	352.0